Deprotonation enthalpies, computed (isolated molecules, 298.15 K, machine-learned potential, ±2 kJ/mol)

CC(C)(C)c1cc(Cc2ccccc2)n[nH]1:

| ion formed | atom | deprotonation enthalpy (kJ/mol) |
| --- | --- | --- |
| CC(C)(C)c1cc(Cc2ccccc2)n[n-]1 | N | 1461.0 |

O=CC(Cl)C=CC1CO1:

| ion formed | atom | deprotonation enthalpy (kJ/mol) |
| --- | --- | --- |
| O=C[C-](Cl)C=CC1CO1 | C | 1400.2 |

CN(C)c1ccc(N[N+](=O)[O-])cc1:

| ion formed | atom | deprotonation enthalpy (kJ/mol) |
| --- | --- | --- |
| CN(C)c1ccc([N-][N+](=O)[O-])cc1 | N | 1400.8 |

CP(C)CC(=O)N=[N+]=[N-]:

| ion formed | atom | deprotonation enthalpy (kJ/mol) |
| --- | --- | --- |
| CP(C)[CH-]C(=O)N=[N+]=[N-] | C | 1446.6 |

CC(=O)OC(Br)Cc1ccc(C(F)(F)F)cc1:

| ion formed | atom | deprotonation enthalpy (kJ/mol) |
| --- | --- | --- |
| [CH2-]C(=O)OC(Br)Cc1ccc(C(F)(F)F)cc1 | C | 1477.0 |

Nc1nc[nH]n1:

| ion formed | atom | deprotonation enthalpy (kJ/mol) |
| --- | --- | --- |
| Nc1nc[n-]n1 | N | 1450.1 |
| [NH-]c1nc[nH]n1 | N | 1558.9 |

CC(C)(CC(=O)O)C(F)(F)F:

| ion formed | atom | deprotonation enthalpy (kJ/mol) |
| --- | --- | --- |
| CC(C)(CC(=O)[O-])C(F)(F)F | O | 1409.8 |
| CC(C)([CH-]C(=O)O)C(F)(F)F | C | 1499.8 |

CCC(O)(C#N)C(N)=O:

| ion formed | atom | deprotonation enthalpy (kJ/mol) |
| --- | --- | --- |
| CCC(O)(C#N)C([NH-])=O | N | 1414.0 |
| CCC([O-])(C#N)C(N)=O | O | 1433.7 |

CC(=O)NC1C2CC21:

| ion formed | atom | deprotonation enthalpy (kJ/mol) |
| --- | --- | --- |
| CC(=O)[N-]C1C2CC21 | N | 1489.6 |
| [CH2-]C(=O)NC1C2CC21 | C | 1569.5 |

CC(=O)OC=O:

| ion formed | atom | deprotonation enthalpy (kJ/mol) |
| --- | --- | --- |
| [CH2-]C(=O)OC=O | C | 1472.4 |

C(#CC1CCCN1)C1CCCCOC1:

| ion formed | atom | deprotonation enthalpy (kJ/mol) |
| --- | --- | --- |
| C(#CC1CCC[N-]1)C1CCCCOC1 | N | 1605.9 |

C#CCC(O)COC(C)=O:

| ion formed | atom | deprotonation enthalpy (kJ/mol) |
| --- | --- | --- |
| C#CCC(O)COC([CH2-])=O | C | 1497.3 |
| C#CCC([O-])COC(C)=O | O | 1525.9 |
| [C-]#CCC(O)COC(C)=O | C | 1543.6 |